Proton affinities (computed, gas phase, 298.15 K, from a machine-learned potential, ±2 kJ/mol):

CP(C)CCC(Cl)P(C)C:

{"ion_formed": "CP(C)C(Cl)CC[PH+](C)C", "atom": "P", "proton_affinity_kj_per_mol": 979}
{"ion_formed": "CP(C)CCC(Cl)[PH+](C)C", "atom": "P", "proton_affinity_kj_per_mol": 945}

CP(C)CCC(Cl)S(C)(=O)=O:

{"ion_formed": "C[PH+](C)CCC(Cl)S(C)(=O)=O", "atom": "P", "proton_affinity_kj_per_mol": 978}

CP(C)CCC([SiH3])Cl:

{"ion_formed": "C[PH+](C)CCC([SiH3])Cl", "atom": "P", "proton_affinity_kj_per_mol": 966}

CS(=O)(=O)C(Cl)CCc1ccc(N)cc1:

{"ion_formed": "CS(=O)(=O)C(Cl)CCc1ccc([NH3+])cc1", "atom": "N", "proton_affinity_kj_per_mol": 894}
{"ion_formed": "CS(=O)(=[OH+])C(Cl)CCc1ccc(N)cc1", "atom": "O", "proton_affinity_kj_per_mol": 840}

CS(=O)(=O)CCC(N)Cl:

{"ion_formed": "CS(=O)(=O)CCC([NH3+])Cl", "atom": "N", "proton_affinity_kj_per_mol": 914}

CS(=O)CCC(Cl)c1ccncc1:

{"ion_formed": "CS(=O)CCC(Cl)c1cc[nH+]cc1", "atom": "N", "proton_affinity_kj_per_mol": 956}
{"ion_formed": "CS(=[OH+])CCC(Cl)c1ccncc1", "atom": "O", "proton_affinity_kj_per_mol": 892}

CSC(Cl)CCCC(C)=O:

{"ion_formed": "CSC(Cl)CCCC(C)=[OH+]", "atom": "O", "proton_affinity_kj_per_mol": 883}
{"ion_formed": "C[SH+]C(Cl)CCCC(C)=O", "atom": "S", "proton_affinity_kj_per_mol": 841}

CSC(Cl)CCOC(F)(F)F:

{"ion_formed": "C[SH+]C(Cl)CCOC(F)(F)F", "atom": "S", "proton_affinity_kj_per_mol": 815}
{"ion_formed": "CSC(Cl)CC[OH+]C(F)(F)F", "atom": "O", "proton_affinity_kj_per_mol": 745}